# Computed bonds broken and formed (isolated molecules, 298.15 K, bond dissociation enthalpies in kJ/mol, from a machine-learned potential, ±2 kJ/mol)

CC#CC=CCCl + chloromethane (CCl) -> CC#CC=CC + dichloromethane (ClCCl): ΔH 9.2 kJ/mol
  broken: C-C in CC#CC=CCCl 425.5, C-Cl in chloromethane (CCl) 349.7
  formed: C-C in CC#CC=CC 436.2, C-Cl in dichloromethane (ClCCl) 329.8